# Bond strengths (computed, isolated molecules, 298.15 K, ±2 kJ/mol)

## NCc1ccnc(-c2ccccc2)c1

| bond | radicals formed | bond dissociation enthalpy (kJ/mol) |
| --- | --- | --- |
| C-C | NCc1c[c]ncc1 + [c]1ccccc1 (phenyl radical) | 478 |
| C-H | NCc1[c]cnc(-c2ccccc2)c1 + [H] (hydrogen atom) | 475 |
| C-H | NCc1ccnc(-c2cc[c]cc2)c1 + [H] (hydrogen atom) | 472 |
| C-H | NCc1ccnc(-c2c[c]ccc2)c1 + [H] (hydrogen atom) | 471 |
| C-H | NCc1[c]c(-c2ccccc2)ncc1 + [H] (hydrogen atom) | 467 |
| C-H | NCc1ccnc(-c2[c]cccc2)c1 + [H] (hydrogen atom) | 466 |
| C-H | NCc1c[c]nc(-c2ccccc2)c1 + [H] (hydrogen atom) | 447 |
| N-H | [NH]Cc1ccnc(-c2ccccc2)c1 + [H] (hydrogen atom) | 418 |
| C-C | [CH2]N + [c]1ccnc(-c2ccccc2)c1 | 399 |
| C-H | N[CH]c1ccnc(-c2ccccc2)c1 + [H] (hydrogen atom) | 332 |
| C-N | [NH2] (amino radical) + [CH2]c1ccnc(-c2ccccc2)c1 | 311 |

## NCc1ccnc(C(F)(F)F)c1

| bond | radicals formed | bond dissociation enthalpy (kJ/mol) |
| --- | --- | --- |
| C-F | NCc1ccnc([C](F)F)c1 + [F] (fluorine atom) | 500 |
| C-H | NCc1[c]c(C(F)(F)F)ncc1 + [H] (hydrogen atom) | 478 |
| C-H | NCc1[c]cnc(C(F)(F)F)c1 + [H] (hydrogen atom) | 476 |
| C-H | NCc1c[c]nc(C(F)(F)F)c1 + [H] (hydrogen atom) | 452 |
| C-C | NCc1c[c]ncc1 + F[C](F)F | 438 |
| N-H | [NH]Cc1ccnc(C(F)(F)F)c1 + [H] (hydrogen atom) | 420 |
| C-C | [CH2]N + FC(F)(F)c1c[c]ccn1 | 403 |
| C-H | N[CH]c1ccnc(C(F)(F)F)c1 + [H] (hydrogen atom) | 329 |
| C-N | [NH2] (amino radical) + [CH2]c1ccnc(C(F)(F)F)c1 | 311 |